## Computed reaction thermochemistry (gas phase, 298.15 K, ±0.03 eV)

reaction	type	reaction enthalpy (eV)	ΔG (eV)
Cc1cccc(NCF)c1 + ClCl → Cc1cc(Cl)cc(NCF)c1 + Cl	chlorination of the aromatic ring	-1.288	-1.264
Cc1cccc(NCF)c1 + O[N+](=O)[O-] → Cc1cccc(NCF)c1[N+](=O)[O-] + O	nitration of the aromatic ring with nitric acid	-1.264	-1.150
Cc1cccc(NCN(C)C)c1 + ClCl → Cc1cc(Cl)cc(NCN(C)C)c1 + Cl	chlorination of the aromatic ring	-1.316	-1.295
Cc1cccc(NCN(C)C)c1 + O[N+](=O)[O-] → Cc1cccc(NCN(C)C)c1[N+](=O)[O-] + O	nitration of the aromatic ring with nitric acid	-1.313	-1.204